# Enthalpies of homolysis of C=CC(=N)CC(C)=O (computed, gas phase, 298.15 K, from a machine-learned potential, ±1.9 kJ/mol)

bond: radicals formed; enthalpy of homolysis (kJ/mol)
- C-H: [CH]=CC(=N)CC(C)=O + [H]; 466
- C-H: C=[C]C(=N)CC(C)=O + [H]; 442
- C-C: [CH]=C + CC(=O)C[C]=N; 425
- C-H: [CH2]C(=O)CC(=N)C=C + [H]; 401
- N-H: C=CC(=[N])CC(C)=O + [H]; 383
- C-H: C=CC(=N)[CH]C(C)=O + [H]; 373
- C-C: C=CC(=N)C[C]=O + [CH3]; 358
- C-C: C=C[C]=N + [CH2]C(C)=O; 346
- C-C: [CH2]C(=N)C=C + C[C]=O; 315